# Calculated enthalpies of isomers (isolated molecules, 298.15 K)

## C6H12N2O (±0.8 kJ/mol)

| isomer | ΔH relative to the lowest isomer listed (kJ/mol) |
| --- | --- |
| CC(=O)N/C=C\CCN | 0 |
| CC(=O)N/C=C/CCN | 11 |

## C14H21FN2O3S (±1.3 kJ/mol)

| isomer | ΔH relative to the lowest isomer listed (kJ/mol) |
| --- | --- |
| CN[C@]1(F)[C@@H](CNc2c(C(=O)O)csc2OC)CC[C@@H]1C | 0 |
| CN[C@]1(F)[C@H](CNc2c(C(=O)O)csc2OC)CC[C@@H]1C | 1 |
| CN[C@]1(F)[C@@H](CNc2c(C(=O)O)csc2OC)CC[C@H]1C | 3 |
| CN[C@]1(F)[C@H](CNc2c(C(=O)O)csc2OC)CC[C@H]1C | 7 |

## C3H5BrFN (±1.2 kJ/mol)

| isomer | ΔH relative to the lowest isomer listed (kJ/mol) |
| --- | --- |
| N=C(CF)CBr | 0 |
| FC/N=C/CBr | 9 |
| FC/C=N/CBr | 38 |
| FC[C@H]1N[C@@H]1Br | 79 |
| FC[C@H]1C[N@]1Br | 156 |

## C10H7N5O5S (±4 kJ/mol)

| isomer | ΔH relative to the lowest isomer listed (kJ/mol) |
| --- | --- |
| NC(=O)c1nnc([C@H](C(=O)O)C(=O)c2ncc(O)cn2)s1 | 0 |
| NS(=O)(=O)c1nc2ccc(NC(=O)c3ncco3)nc2o1 | 47 |
| NS(=O)(=O)c1cnncc1C(=O)c1cnc(C(=O)O)cn1 | 146 |

## C10H12BN7O4 (±1.3 kJ/mol)

| isomer | ΔH relative to the lowest isomer listed (kJ/mol) |
| --- | --- |
| Nc1cnncc1NC(=O)N[C@H]1Cc2onnc2[C@H]1B(O)O | 0 |
| Nc1cnncc1NC(=O)N[C@H]1Cc2onnc2[C@@H]1B(O)O | 1 |

## C11H9F2N (±3 kJ/mol)

| isomer | ΔH relative to the lowest isomer listed (kJ/mol) |
| --- | --- |
| FC(F)c1ccc(-c2ccccc2)[nH]1 | 0 |
| FCc1ccc(-c2ccc(F)cc2)[nH]1 | 28 |
| C/C(=C/c1ccc(C#N)cc1)C(F)F | 57 |
| N#Cc1ccc(C/C=C/C(F)F)cc1 | 69 |
| N#Cc1ccc([C@H]2C[C@@H]2C(F)F)cc1 | 86 |

## C8H7ClO2S (±0.9 kJ/mol)

| isomer | ΔH relative to the lowest isomer listed (kJ/mol) |
| --- | --- |
| O=C(Cl)/C=C/[C@H](O)c1cccs1 | 0 |
| O=C(Cl)/C=C\[C@H](O)c1cccs1 | 7 |

## C8H10BF (±1.9 kJ/mol)

| isomer | ΔH relative to the lowest isomer listed (kJ/mol) |
| --- | --- |
| CCBc1ccc(F)cc1 | 0 |
| Cc1ccc(BCF)cc1 | 12 |